**Bond strengths, computed (isolated molecules, 298.15 K, some bonds left out, ±3 kJ/mol)**

Nc1ccccc1CCCc1cnsn1:

bond: radicals formed | bond dissociation enthalpy (kJ/mol)
C-C: [CH2]c1ccccc1N + [CH2]Cc1cnsn1 | 332.9
C-C: [CH2]Cc1ccccc1N + [CH2]c1cnsn1 | 336.5
C-H: Nc1ccccc1[CH]CCc1cnsn1 + [H] (hydrogen atom) | 368.8
C-H: Nc1ccccc1CC[CH]c1cnsn1 + [H] (hydrogen atom) | 376.6
N-H: [NH]c1ccccc1CCCc1cnsn1 + [H] (hydrogen atom) | 378.4
C-H: Nc1ccccc1C[CH]Cc1cnsn1 + [H] (hydrogen atom) | 416.2
C-N: [NH2] (amino radical) + [c]1ccccc1CCCc1cnsn1 | 436.8
C-C: Nc1[c]cccc1 + [CH2]CCc1cnsn1 | 441.1
C-C: [CH2]CCc1ccccc1N + [c]1cnsn1 | 450.0
C-H: Nc1ccc[c]c1CCCc1cnsn1 + [H] (hydrogen atom) | 467.6
C-H: Nc1c[c]ccc1CCCc1cnsn1 + [H] (hydrogen atom) | 470.7
C-H: Nc1[c]cccc1CCCc1cnsn1 + [H] (hydrogen atom) | 471.8
C-H: Nc1ccccc1CCCc1[c]nsn1 + [H] (hydrogen atom) | 473.0
C-H: Nc1cc[c]cc1CCCc1cnsn1 + [H] (hydrogen atom) | 474.9

Nc1ccccc1NC(=O)C1(C(F)(F)F)CCSC1:

C-N: [NH]c1ccccc1N + O=[C]C1(C(F)(F)F)CCSC1 | 331.7
C-C: Nc1ccccc1N[C]=O + FC(F)(F)[C]1CCSC1 | 351.0
N-H: [NH]c1ccccc1NC(=O)C1(C(F)(F)F)CCSC1 + [H] (hydrogen atom) | 359.6
C-C: Nc1ccccc1NC(=O)[C]1CCSC1 + F[C](F)F | 368.7
N-H: Nc1ccccc1[N]C(=O)C1(C(F)(F)F)CCSC1 + [H] (hydrogen atom) | 369.6
C-H: Nc1ccccc1NC(=O)C1(C(F)(F)F)[CH]SCC1 + [H] (hydrogen atom) | 376.9
C-H: Nc1ccccc1NC(=O)C1(C(F)(F)F)C[CH]SC1 + [H] (hydrogen atom) | 387.9
C-H: Nc1ccccc1NC(=O)C1(C(F)(F)F)[CH]CSC1 + [H] (hydrogen atom) | 418.4
C-N: [NH2] (amino radical) + O=C(Nc1[c]cccc1)C1(C(F)(F)F)CCSC1 | 441.7
C-N: Nc1[c]cccc1 + [NH]C(=O)C1(C(F)(F)F)CCSC1 | 472.0
C-H: Nc1c[c]ccc1NC(=O)C1(C(F)(F)F)CCSC1 + [H] (hydrogen atom) | 472.6
C-H: Nc1[c]cccc1NC(=O)C1(C(F)(F)F)CCSC1 + [H] (hydrogen atom) | 473.8
C-H: Nc1ccc[c]c1NC(=O)C1(C(F)(F)F)CCSC1 + [H] (hydrogen atom) | 474.3
C-H: Nc1cc[c]cc1NC(=O)C1(C(F)(F)F)CCSC1 + [H] (hydrogen atom) | 476.3
C-F: Nc1ccccc1NC(=O)C1([C](F)F)CCSC1 + [F] (fluorine atom) | 528.2

Nc1ccccc1S(=O)(=O)c1ccc2nnncc2c1:

C-S: Nc1ccccc1[S](=O)=O + [c]1ccc2nnncc2c1 | 342.0
C-S: Nc1[c]cccc1 + O=[S](=O)c1ccc2nnncc2c1 | 367.5
N-H: [NH]c1ccccc1S(=O)(=O)c1ccc2nnncc2c1 + [H] (hydrogen atom) | 403.8
C-N: [NH2] (amino radical) + O=S(=O)(c1[c]cccc1)c1ccc2nnncc2c1 | 457.5
C-H: Nc1c[c]ccc1S(=O)(=O)c1ccc2nnncc2c1 + [H] (hydrogen atom) | 472.1
C-H: Nc1[c]cccc1S(=O)(=O)c1ccc2nnncc2c1 + [H] (hydrogen atom) | 475.6
C-H: Nc1ccc[c]c1S(=O)(=O)c1ccc2nnncc2c1 + [H] (hydrogen atom) | 478.7
C-H: Nc1cc[c]cc1S(=O)(=O)c1ccc2nnncc2c1 + [H] (hydrogen atom) | 478.9
C-H: Nc1ccccc1S(=O)(=O)c1[c]cc2nnncc2c1 + [H] (hydrogen atom) | 479.7
C-H: Nc1ccccc1S(=O)(=O)c1[c]c2cnnnc2cc1 + [H] (hydrogen atom) | 480.8
C-H: Nc1ccccc1S(=O)(=O)c1c[c]c2nnncc2c1 + [H] (hydrogen atom) | 486.0